Reaction enthalpies from bond strengths, calculated (gas phase, 298.15 K, bond dissociation enthalpies in kJ/mol, machine-learned potential, ±2 kJ/mol):

CC(=O)SCC(=O)O + OO (hydrogen peroxide) → O=C(O)CSC(=O)CO + O (water)
Broken: C-H in CC(=O)SCC(=O)O 405.8, O-O in OO (hydrogen peroxide) 209.5
Formed: C-O in O=C(O)CSC(=O)CO 372.0, H-O in O (water) 496.4
ΔH = 615.3 - 868.4 = -253.1 kJ/mol